Molecules in contact, computed (isolated molecules, best geometry found, against the relaxed molecules far apart, ±0.1 kcal/mol)

pair                                                    binding energy (kcal/mol)
C1=NCCO1 with chlorobenzene, Clc1ccccc1                 4.6
CO/C=N/N with dimethyl ether, COC                       5.4
benzonitrile, N#Cc1ccccc1 with hydrazine, NN            5.8
dimethyl ether, COC with dimethyl sulfone, CS(C)(=O)=O  6.2